## Geometry (computed, isolated molecules, Å, at the energy minimum)

### CO/C=N\OC(=O)CN, C4H8N2O3

Rotational constants (GHz): 5.002, 0.675, 0.601

17
CO/C=N\OC(=O)CN C4H8N2O3
C -0.2967 -3.2965 -1.5509
H 1.9737 1.5913 0.8261
H -1.1676 -3.3130 -2.2046
C 1.1289 2.2075 0.5181
N -1.2626 -0.5282 0.4343
C -1.1643 -1.6335 -0.1912
H -1.9978 -2.3165 -0.0768
H 0.4389 4.0819 0.8364
H 0.5995 -3.4728 -2.1337
C -0.1427 1.4448 0.8447
H 1.1311 3.4251 2.1317
O -1.0225 1.8236 1.5568
O -0.1085 0.2500 0.1879
N 1.2231 3.5136 1.1283
H -0.3915 -4.0644 -0.7845
H 1.1968 2.2956 -0.5659
O -0.1376 -2.0085 -0.9569

### CO/C=N\OC(=O)CNC(C)=O, C6H10N2O4

Rotational constants (GHz): 2.718, 0.313, 0.282

22
CO/C=N\OC(=O)CNC(C)=O C6H10N2O4
C 3.9727 -2.6542 0.5615
C -3.1512 1.2994 0.1217
H 1.4275 0.6042 0.2520
H 1.4593 -2.1364 0.9658
H -3.2077 3.9554 -1.6686
N 1.8798 -1.4399 0.3749
H -4.4963 2.7336 -1.6423
O -0.6706 -1.4725 1.2041
C -0.3408 -0.5652 0.4981
O -2.7132 2.2651 -0.6837
H -4.1877 1.3172 0.4375
C 3.1904 -1.4779 0.0347
C 1.0410 -0.3634 -0.0708
H 4.3135 -3.2482 -0.2836
O 3.6956 -0.6139 -0.6627
N -2.4538 0.3320 0.5720
H 0.9805 -0.3253 -1.1593
O -1.1325 0.4478 0.0740
H 3.3931 -3.2844 1.2319
C -3.7121 3.2147 -1.0598
H -4.1384 3.6926 -0.1791
H 4.8507 -2.2806 1.0818

### CO/C=N\OC(=O)CP(C)C, C6H12NO3P

Rotational constants (GHz): 1.863, 0.461, 0.413

23
CO/C=N\OC(=O)CP(C)C C6H12NO3P
O -0.2571 1.0360 -2.1756
H 1.6338 -4.6814 -0.1526
P -1.6302 2.1001 0.8134
H -0.1914 3.1413 -0.8964
N 1.0131 -1.0742 -1.3285
H -0.1980 0.5153 1.9796
C 1.4683 -2.1238 -0.7684
C -0.9861 3.4657 -0.2257
C -0.7364 0.4288 -1.2632
O -0.2068 -0.7129 -0.7178
H -2.3829 -0.0629 0.0076
H -0.6082 4.2433 0.4380
C -1.9570 0.8067 -0.4881
H 2.6106 -3.6968 0.9699
O 0.8924 -2.7810 0.2414
H -1.7958 3.8921 -0.8162
H 1.0471 -4.3567 1.4919
C 1.5996 -3.9500 0.6534
H 0.7417 1.4051 0.7662
H 2.4070 -2.4999 -1.1580
H -2.6907 1.2277 -1.1733
H 0.2735 2.1888 2.2866
C -0.0466 1.4887 1.5155